Enthalpies of isomers, computed (isolated molecules, 298.15 K)

C12H24N3O4P (±0.9 kcal/mol)

isomer	enthalpy above the lowest of these (kcal/mol)
CP(C)[C@H]1C[C@]2(NO)[C@H](OCCO)C[C@@H]2N[C@@H]1/C=N\O	122.7
CP(C)N(CCO)C(=O)[C@H]1CNC[C@](CO)(C(N)=O)C1	0.0

C18H22N3O2P (±1 kcal/mol)

isomer	enthalpy above the lowest of these (kcal/mol)
CP(C)c1c(/C=N/C2CCCCC2)ccc2ncc([N+](=O)[O-])cc12	95.2
CP(C)c1noc2c1[C@H](C(=O)Nc1ccnc3c1CCCC3)CC2	46.7
C[C@H](Cc1ccncc1)C(=O)Nc1cccc(P(C)C)c1C(N)=O	0.0

C5H10F2N2 (±0.19 kcal/mol)

isomer	enthalpy above the lowest of these (kcal/mol)
CN(/C=C\C(F)F)CN	4.1
CN(/C=C/C(F)F)CN	0.0

C9H15NO3 (±0.2 kcal/mol)

isomer	enthalpy above the lowest of these (kcal/mol)
CC(C)(C)[C@H]1C[C@@H](C(N)=O)OC1=O	0.2
CC(C)(C)[C@H]1C[C@H](C(N)=O)OC1=O	0.0